A distorted molecule: computed positions (Å), relaxed positions (Å), forces (kJ/mol/Å, ±0.9) and work on the way back, half of force times distance (kJ/mol); atoms in the order of the SMILES, hydrogens last

CC(=O)C[C@H]1C=CCC1

21
positions, relaxed positions, forces, work
C 0.120 -0.214 3.323 0.107 -0.196 3.346 -82.8 59.0 125.7 2.5
C -0.029 0.496 2.004 -0.032 0.473 2.003 44.2 -147.8 10.5 1.6
O -0.666 1.504 1.868 -0.675 1.490 1.861 -26.5 60.8 -9.2 -0.3
C 0.680 -0.215 0.879 0.687 -0.192 0.848 -2.8 127.5 -170.2 4.1
C 0.368 0.412 -0.527 0.379 0.423 -0.507 97.3 -55.4 96.6 1.2
C 1.152 -0.220 -1.645 1.159 -0.204 -1.636 75.1 -0.2 64.8 0.6
C 0.403 -0.446 -2.708 0.399 -0.426 -2.708 -80.3 26.3 -23.2 0.4
C -1.031 0.027 -2.455 -1.020 0.027 -2.486 36.7 -107.9 -228.5 3.7
C -1.048 0.236 -1.000 -1.081 0.225 -0.961 -154.7 -223.2 231.9 8.3
H 1.164 -0.344 3.598 1.162 -0.308 3.602 12.6 9.9 -8.1 0.1
H -0.394 0.406 4.098 -0.398 0.388 4.108 46.4 -62.2 -49.8 0.2
H -0.318 -1.224 3.323 -0.319 -1.199 3.306 3.1 39.0 -23.9 0.7
H 0.446 -1.266 0.849 0.438 -1.258 0.850 -23.2 -43.9 19.8 -0.1
H 1.756 -0.144 1.055 1.758 -0.137 1.068 3.3 0.3 13.0 0.1
H 0.601 1.470 -0.466 0.609 1.492 -0.450 14.5 28.3 5.6 0.4
H 2.217 -0.433 -1.580 2.221 -0.400 -1.575 -17.2 7.6 0.8 0.1
H 0.776 -0.836 -3.634 0.755 -0.829 -3.646 -6.3 -13.9 -30.0 0.2
H -1.219 0.937 -3.006 -1.202 0.963 -3.020 1.7 42.2 -23.3 0.7
H -1.760 -0.708 -2.861 -1.758 -0.690 -2.845 29.5 40.4 48.8 0.8
H -1.500 -0.720 -0.505 -1.466 -0.688 -0.499 83.4 132.8 -66.0 3.3
H -1.683 1.013 -0.657 -1.722 1.045 -0.655 -54.2 80.2 14.7 2.4

Sum of the work: 31.2 kJ/mol. Energy above the relaxed shape: 31.7 kJ/mol